Computed positions (Å) and forces (kJ/mol/Å, ±0.9), a distorted molecule. Atoms in the order of the SMILES, hydrogens last

O=C1NC(=O)[C@@H](c2ccc(Cl)cc2)[C@H]1CCl:

Energy above the relaxed shape: 193.6 kJ/mol

25
positions, forces
O 2.989 1.530 -1.167 -138.0 15.0 -17.6
C 1.797 1.644 -0.907 206.6 23.0 24.3
N 0.800 2.089 -1.743 -63.5 -97.2 88.4
C -0.496 1.846 -1.184 -223.0 422.5 -294.9
O -1.528 2.289 -1.790 333.4 -219.5 238.9
C -0.342 1.301 0.219 299.7 -153.4 -278.0
C -0.756 -0.101 0.112 -98.8 -261.7 2.2
C -1.610 -0.628 1.121 168.9 -346.6 -487.2
C -2.056 -1.960 0.994 -110.8 171.3 423.2
C -1.547 -2.790 0.065 -311.9 -373.7 153.8
Cl -2.193 -4.491 -0.009 62.2 123.7 19.6
C -0.766 -2.381 -0.875 389.4 284.2 -527.0
C -0.397 -0.967 -0.943 -24.5 -153.9 161.6
C 1.252 1.419 0.497 -382.2 253.0 -186.5
C 1.870 0.358 1.180 333.5 -5.7 297.9
Cl 1.449 0.316 2.924 -48.1 -11.8 -2.4
H 1.010 2.447 -2.675 -42.9 -29.8 38.8
H -0.987 1.724 0.873 -147.5 190.6 195.4
H -1.921 -0.029 1.831 -155.6 258.7 352.0
H -2.696 -2.337 1.854 67.1 30.5 -145.3
H -0.415 -3.037 -1.726 -46.9 74.5 123.1
H 0.287 -0.661 -1.708 6.7 13.1 -40.6
H 1.358 2.360 1.044 28.5 -2.3 -11.3
H 1.809 -0.596 0.799 -64.6 -192.8 -86.5
H 2.950 0.579 1.258 -37.9 -11.9 -41.5